# Conformers, computed (gas phase, atoms numbered as in the SMILES, hydrogens last, ±0.1 kcal/mol)

## COC[C@@H](N[S@](C)=O)C(=O)O

conformer  shape                                                                                                                         energy above the lowest (kcal/mol)
1          C1-O2-C3-C4 178°; O2-C3-C4-N5 171°; C3-C4-N5-S6 -50°; C4-N5-S6-C7 -171°; C3-C4-C9-O10 -123°; hydrogen bond O11-H···O2 1.80 Å  0.00
2          C1-O2-C3-C4 -177°; O2-C3-C4-N5 59°; C3-C4-N5-S6 -167°; C4-N5-S6-C7 -176°; C3-C4-C9-O10 -108°                                  0.77
3          C1-O2-C3-C4 -176°; O2-C3-C4-N5 68°; C3-C4-N5-S6 -131°; C4-N5-S6-C7 76°; C3-C4-C9-O10 58°                                      0.88
4          C1-O2-C3-C4 179°; O2-C3-C4-N5 55°; C3-C4-N5-S6 -156°; C4-N5-S6-C7 178°; C3-C4-C9-O10 76°; hydrogen bond N5-H···O2 2.20 Å      0.92
5          C1-O2-C3-C4 -179°; O2-C3-C4-N5 58°; C3-C4-N5-S6 -165°; C4-N5-S6-C7 -178°; C3-C4-C9-O10 71°                                    1.35

## COC[C@@H](Nc1ccc(C)cc1)C(=O)O

conformer  shape                                                                                                                                                           energy above the lowest (kcal/mol)
1          C1-O2-C3-C4 177°; O2-C3-C4-N5 169°; C3-C4-N5-C6 -92°; C4-N5-C6-C7 -163°; C3-C4-C13-O14 -133°; hydrogen bond N5-H···O14 2.13 Å; hydrogen bond O15-H···O2 1.81 Å  0.00
2          C1-O2-C3-C4 179°; O2-C3-C4-N5 56°; C3-C4-N5-C6 -154°; C4-N5-C6-C7 154°; C3-C4-C13-O14 76°                                                                       0.11
3          C1-O2-C3-C4 70°; O2-C3-C4-N5 51°; C3-C4-N5-C6 -151°; C4-N5-C6-C7 -31°; C3-C4-C13-O14 75°; hydrogen bond N5-H···O2 2.25 Å                                        0.16
4          C1-O2-C3-C4 -175°; O2-C3-C4-N5 -52°; C3-C4-N5-C6 -93°; C4-N5-C6-C7 131°; C3-C4-C13-O14 44°; hydrogen bond N5-H···O2 2.23 Å                                      0.62
5          C1-O2-C3-C4 100°; O2-C3-C4-N5 -67°; C3-C4-N5-C6 -59°; C4-N5-C6-C7 158°; C3-C4-C13-O14 -114°                                                                     2.84